Calculated forces (eV/Å, ±0.009) and positions (Å), a distorted molecule. Atoms in the order of the SMILES, hydrogens last

**N#CNC(=S)NC1CCC1**

Energy above the relaxed shape: 1.274 eV

atom	Fx (eV/Å)	Fy (eV/Å)	Fz (eV/Å)	x (Å)	y (Å)	z (Å)
N1	0.003	-0.002	-0.009	-1.814	3.433	1.122
C2	0.045	-0.003	-0.084	-1.600	2.493	1.772
N3	0.143	0.181	-0.555	-1.299	1.372	2.430
C4	-0.686	-2.052	4.227	-0.551	0.333	1.868
S5	-0.126	-0.651	1.036	-0.250	-1.021	2.761
N6	-2.521	9.302	-5.844	-0.086	0.389	0.711
C7	1.599	-2.921	-0.303	0.619	-0.401	-0.145
C8	-0.143	0.291	0.070	1.176	0.086	-1.490
C9	-0.015	0.001	0.054	0.903	-1.333	-2.041
C10	0.140	-0.141	-0.120	-0.113	-1.534	-0.892
H11	0.061	-0.109	-0.025	-1.622	1.225	3.371
H12	1.147	-3.489	1.849	-0.424	1.412	0.156
H13	0.424	-0.509	-0.371	1.398	-0.809	0.496
H14	-0.013	0.005	0.038	2.191	0.474	-1.509
H15	-0.023	0.022	0.001	0.502	0.811	-1.949
H16	-0.016	0.009	0.005	1.772	-1.977	-1.922
H17	0.012	0.033	0.018	0.534	-1.412	-3.059
H18	-0.012	0.000	0.004	-0.169	-2.500	-0.400
H19	-0.018	0.031	0.009	-1.110	-1.211	-1.189